**Bond dissociation enthalpies (calculated, isolated molecules, 298.15 K, from a machine-learned potential, ±0.5 kcal/mol)**

**3-carboxymethylpyridine, O=C(O)Cc1cccnc1**

bond: radicals formed; bond dissociation enthalpy (kcal/mol)
C-O: O=[C]Cc1cccnc1 + hydroxyl radical, [OH]; 108.9
C-C: O=[C]O + [CH2]c1cccnc1; 79.5
C-C: [CH2]C(=O)O + [c]1cccnc1; 98.3
O-H: [O]C(=O)Cc1cccnc1 + hydrogen atom, [H]; 109.5
C-H: O=C(O)[CH]c1cccnc1 + hydrogen atom, [H]; 85.7
C-H: O=C(O)Cc1[c]ccnc1 + hydrogen atom, [H]; 112.3
C-H: O=C(O)Cc1c[c]cnc1 + hydrogen atom, [H]; 113.2
C-H: O=C(O)Cc1cc[c]nc1 + hydrogen atom, [H]; 107.6
C-H: O=C(O)Cc1[c]nccc1 + hydrogen atom, [H]; 106.8

**OB(O)OCCl**

B-O: hydroxyl radical, [OH] + O[B]OCCl; 149.3
B-O: O[B]O + [O]CCl; 134.3
C-O: [O]B(O)O + [CH2]Cl; 95.5
C-Cl: [CH2]OB(O)O + chlorine atom, [Cl]; 82.9
O-H: [O]B(O)OCCl + hydrogen atom, [H]; 120.6
C-H: OB(O)O[CH]Cl + hydrogen atom, [H]; 97.2

**CC(C)C1CCC(CN)CC1**

C-C: methyl radical, [CH3] + C[CH]C1CCC(CN)CC1; 86.9
C-C: isopropyl radical, C[CH]C + NCC1CC[CH]CC1; 85.5
C-C: CC(C)C1CC[CH]CC1 + [CH2]N; 81.5
C-N: [CH2]C1CCC(C(C)C)CC1 + amino radical, [NH2]; 85.4
C-H: [CH2]C(C)C1CCC(CN)CC1 + hydrogen atom, [H]; 101.2
C-H: C[C](C)C1CCC(CN)CC1 + hydrogen atom, [H]; 96.3
C-H: CC(C)[C]1CCC(CN)CC1 + hydrogen atom, [H]; 96.9
C-H: CC(C)C1[CH]CC(CN)CC1 + hydrogen atom, [H]; 98.6
C-H: CC(C)C1C[CH]C(CN)CC1 + hydrogen atom, [H]; 98.8
C-H: CC(C)C1CC[C](CN)CC1 + hydrogen atom, [H]; 97.6
C-H: CC(C)C1CCC([CH]N)CC1 + hydrogen atom, [H]; 92.2
N-H: CC(C)C1CCC(C[NH])CC1 + hydrogen atom, [H]; 99.0

**OCc1cscc1S**

C-O: hydroxyl radical, [OH] + [CH2]c1cscc1S; 82.9
C-C: [CH2]O + Sc1[c]csc1; 104.7
C-S: OCc1[c]csc1 + sulfanyl radical, [SH]; 92.3
O-H: [O]Cc1cscc1S + hydrogen atom, [H]; 106.4
C-H: O[CH]c1cscc1S + hydrogen atom, [H]; 85.0
C-H: OCc1[c]scc1S + hydrogen atom, [H]; 117.4
C-H: OCc1cs[c]c1S + hydrogen atom, [H]; 118.6
S-H: OCc1cscc1[S] + hydrogen atom, [H]; 78.2

**CC#CCC(=O)CC1CC1**

C-C: methyl radical, [CH3] + [C]#CCC(=O)CC1CC1; 126.0
C-C: [C]#CC + [CH2]C(=O)CC1CC1; 118.1
C-C: [CH2]C#CC + O=[C]CC1CC1; 71.5
C-C: CC#CC[C]=O + [CH2]C1CC1; 81.9
C-C: [CH2]C(=O)CC#CC + [CH]1CC1; 92.4
C-H: [CH2]C#CCC(=O)CC1CC1 + hydrogen atom, [H]; 91.0
C-H: CC#C[CH]C(=O)CC1CC1 + hydrogen atom, [H]; 83.0
C-H: CC#CCC(=O)[CH]C1CC1 + hydrogen atom, [H]; 87.4
C-H: CC#CCC(=O)C[C]1CC1 + hydrogen atom, [H]; 106.4
C-H: CC#CCC(=O)CC1[CH]C1 + hydrogen atom, [H]; 108.8

**CN(C)c1ccc(C(C)(C)C)cc1**

C-N: methyl radical, [CH3] + C[N]c1ccc(C(C)(C)C)cc1; 68.9
C-N: C[N]C + CC(C)(C)c1cc[c]cc1; 94.4
C-C: CN(C)c1cc[c]cc1 + tert-butyl radical, C[C](C)C; 99.1
C-C: C[C](C)c1ccc(N(C)C)cc1 + methyl radical, [CH3]; 75.5
C-H: [CH2]N(C)c1ccc(C(C)(C)C)cc1 + hydrogen atom, [H]; 90.0
C-H: CN(C)c1[c]cc(C(C)(C)C)cc1 + hydrogen atom, [H]; 110.8
C-H: CN(C)c1c[c]c(C(C)(C)C)cc1 + hydrogen atom, [H]; 110.9
C-H: [CH2]C(C)(C)c1ccc(N(C)C)cc1 + hydrogen atom, [H]; 102.0

**CNC(=O)C(N)Br**

C-N: methyl radical, [CH3] + [NH]C(=O)C(N)Br; 96.1
C-N: C[NH] + NC(Br)[C]=O; 100.2
C-C: CN[C]=O + N[CH]Br; 85.0
C-N: CNC(=O)[CH]Br + amino radical, [NH2]; 85.6
C-Br: CNC(=O)[CH]N + bromine atom, [Br]; 56.8
C-H: [CH2]NC(=O)C(N)Br + hydrogen atom, [H]; 94.2
N-H: C[N]C(=O)C(N)Br + hydrogen atom, [H]; 107.2
C-H: CNC(=O)[C](N)Br + hydrogen atom, [H]; 86.8
N-H: CNC(=O)C([NH])Br + hydrogen atom, [H]; 103.8